Geometry and vibrations, calculated (isolated molecules, Å, at the energy minimum)

COC(=O)CSSCSC, C5H10O2S3

20
COC(=O)CSSCSC
C 2.341 -0.375 -2.027
O 2.330 0.540 -0.924
C 1.110 0.922 -0.529
O 0.088 0.569 -1.066
C 1.178 1.797 0.688
S 1.183 0.785 2.205
S -0.768 0.266 2.430
C -0.916 -1.299 1.505
S -2.654 -1.677 1.300
C -3.053 -0.487 0.006
H 1.868 0.076 -2.894
H 3.387 -0.582 -2.221
H 1.812 -1.286 -1.763
H 2.110 2.359 0.707
H 0.321 2.463 0.716
H -0.430 -1.198 0.538
H -0.466 -2.105 2.079
H -2.459 -0.680 -0.883
H -2.875 0.528 0.352
H -4.108 -0.615 -0.220

Harmonic vibrations (cm^-1): 21, 45, 54, 82, 100, 131, 144, 156, 170, 197, 229, 272, 300, 313, 419, 523, 601, 705, 712, 723, 769, 804, 842, 852, 933, 981, 1000, 1053, 1147, 1154, 1185, 1215, 1218, 1242, 1325, 1362, 1440, 1448, 1471, 1480, 1486, 1497, 1507, 1782, 3054, 3067, 3080, 3085, 3149, 3150, 3154, 3155, 3163, 3184
Zero-point energy: 94.8 kcal/mol
Entropy at 298.15 K (vibrations below 60 cm^-1 counted as 60): 491.4 J/(mol K)
Rotational constants (GHz): 1.127, 0.546, 0.421

CCCc1nncc2snnc12, C7H8N4S

20
CCCc1nncc2snnc12
C 1.734 2.517 0.981
C 0.839 1.288 0.955
C 1.111 0.422 -0.277
C 0.223 -0.779 -0.313
N 0.720 -1.932 0.103
N -0.041 -3.050 0.132
C -1.299 -3.027 -0.257
C -1.903 -1.842 -0.713
S -3.450 -1.428 -1.281
N -2.984 0.210 -1.513
N -1.775 0.428 -1.194
C -1.120 -0.697 -0.736
H 1.561 3.140 0.104
H 2.786 2.231 0.987
H 1.545 3.122 1.866
H 0.999 0.684 1.850
H -0.210 1.591 0.955
H 2.142 0.073 -0.268
H 0.950 1.017 -1.178
H -1.829 -3.967 -0.202

Harmonic vibrations (cm^-1): 42, 77, 82, 177, 187, 239, 257, 295, 319, 400, 494, 507, 530, 563, 607, 636, 691, 751, 791, 805, 880, 907, 917, 923, 980, 1032, 1067, 1106, 1121, 1226, 1247, 1262, 1288, 1313, 1335, 1353, 1387, 1406, 1419, 1436, 1482, 1501, 1508, 1515, 1562, 1590, 3038, 3040, 3056, 3078, 3111, 3120, 3122, 3204
Zero-point energy: 94.3 kcal/mol
Entropy at 298.15 K (vibrations below 60 cm^-1 counted as 60): 427.6 J/(mol K)
Rotational constants (GHz): 1.403, 0.611, 0.445

N#Cc1ccc(/C(CC2CC2)=N/O)cc1, C12H12N2O

27
N#Cc1ccc(/C(CC2CC2)=N/O)cc1
N 3.395 -0.769 -5.065
C 2.879 -0.543 -4.053
C 2.241 -0.261 -2.800
C 1.587 -1.276 -2.106
C 0.970 -0.996 -0.894
C 0.997 0.293 -0.355
C 0.339 0.585 0.941
C -0.461 -0.473 1.647
C -1.820 -0.664 1.014
C -2.955 -1.146 1.870
C -2.926 0.280 1.387
N 0.488 1.785 1.372
O -0.171 2.006 2.585
C 1.656 1.304 -1.067
C 2.272 1.035 -2.274
H 1.563 -2.276 -2.514
H 0.467 -1.796 -0.373
H -0.589 -0.179 2.685
H 0.095 -1.412 1.643
H -1.815 -1.007 -0.013
H -3.676 -1.816 1.429
H -2.745 -1.325 2.914
H -3.630 0.566 0.621
H -2.687 1.049 2.106
H 0.067 2.916 2.777
H 1.677 2.303 -0.658
H 2.779 1.818 -2.818

Harmonic vibrations (cm^-1): 15, 52, 60, 76, 120, 135, 192, 209, 273, 297, 315, 351, 398, 408, 434, 465, 475, 550, 555, 555, 636, 658, 728, 745, 782, 810, 815, 848, 854, 867, 911, 956, 971, 979, 1002, 1013, 1038, 1050, 1079, 1081, 1133, 1138, 1154, 1202, 1204, 1224, 1230, 1263, 1307, 1311, 1331, 1345, 1412, 1427, 1435, 1476, 1500, 1520, 1549, 1600, 1654, 1679, 2280, 3057, 3125, 3145, 3152, 3164, 3203, 3205, 3218, 3225, 3232, 3247, 3837
Zero-point energy: 135.7 kcal/mol
Entropy at 298.15 K (vibrations below 60 cm^-1 counted as 60): 490.0 J/(mol K)
Rotational constants (GHz): 1.311, 0.295, 0.255

N#Cc1ccc([C@H](N)CCN)cc1, C10H13N3

26
N#Cc1ccc([C@H](N)CCN)cc1
N -2.447 -1.736 4.689
C -2.055 -1.430 3.642
C -1.564 -1.050 2.350
C -1.100 -2.026 1.465
C -0.624 -1.653 0.217
C -0.604 -0.311 -0.163
C -0.035 0.106 -1.497
N -0.420 -0.863 -2.526
C 1.494 0.153 -1.446
C 2.062 1.111 -0.412
N 1.595 2.477 -0.656
C -1.073 0.655 0.726
C -1.552 0.295 1.978
H -1.116 -3.064 1.762
H -0.272 -2.401 -0.479
H -0.395 1.117 -1.706
H -0.011 -0.600 -3.414
H -1.424 -0.859 -2.651
H 1.862 -0.856 -1.249
H 1.860 0.436 -2.439
H 1.721 0.817 0.581
H 3.153 1.019 -0.417
H 1.980 2.825 -1.526
H 1.931 3.095 0.070
H -1.049 1.697 0.434
H -1.917 1.044 2.666

Harmonic vibrations (cm^-1): 41, 50, 72, 132, 150, 159, 227, 229, 252, 273, 319, 354, 403, 410, 485, 521, 538, 558, 581, 652, 683, 749, 796, 834, 854, 864, 880, 902, 937, 982, 1000, 1016, 1041, 1059, 1092, 1106, 1128, 1146, 1195, 1212, 1219, 1247, 1292, 1311, 1323, 1336, 1356, 1398, 1413, 1434, 1454, 1484, 1522, 1545, 1612, 1653, 1659, 1662, 2279, 2998, 3013, 3027, 3073, 3083, 3186, 3198, 3207, 3212, 3495, 3498, 3583, 3584
Zero-point energy: 137.6 kcal/mol
Entropy at 298.15 K (vibrations below 60 cm^-1 counted as 60): 466.7 J/(mol K)
Rotational constants (GHz): 1.548, 0.434, 0.376